## Conformers of O=C(Cn1nnnc1/N=C/[C@@H]1CCNCS1)c1ccnnc1, calculated (gas phase, atoms numbered as in the SMILES, hydrogens last, ±0.004 eV)

| conformer | shape | ΔE (eV) |
| --- | --- | --- |
| 1 | O1-C2-C3-N4 145°; C2-C3-N4-N5 124°; N7-C8-N9-C10 -20°; N9-C10-C11-C12 -133°; O1-C2-C17-C18 153°; C10 on C11 equatorial | 0.000 |
| 2 | O1-C2-C3-N4 131°; C2-C3-N4-N5 -61°; N7-C8-N9-C10 -9°; N9-C10-C11-C12 -121°; O1-C2-C17-C18 -24°; C10 on C11 equatorial | 0.023 |
| 3 | O1-C2-C3-N4 0°; C2-C3-N4-N5 103°; N7-C8-N9-C10 -24°; N9-C10-C11-C12 -120°; O1-C2-C17-C18 2°; C10 on C11 equatorial | 0.025 |
| 4 | O1-C2-C3-N4 130°; C2-C3-N4-N5 -59°; N7-C8-N9-C10 3°; N9-C10-C11-C12 4°; O1-C2-C17-C18 -24°; C10 on C11 equatorial | 0.039 |
| 5 | O1-C2-C3-N4 -1°; C2-C3-N4-N5 107°; N7-C8-N9-C10 -35°; N9-C10-C11-C12 -131°; O1-C2-C17-C18 -168°; C10 on C11 equatorial | 0.051 |